## Reaction thermochemistry, calculated (gas phase, 298.15 K, ±0.7 kcal/mol)

| reaction | type | reaction enthalpy (kcal/mol) |
| --- | --- | --- |
| CC(C)COCS + methane (C) ⇌ propane (CCC) + CCOCS | exchange of groups with methane | 4.4 |
| CC(C)COCS + chlorine (ClCl) ⇌ CC(C)(Cl)COCS + hydrogen chloride (Cl) | chlorination of a saturated carbon | -33.0 |
| CC(C)COCS + chlorine (ClCl) ⇌ CC(C)C(Cl)OCS + hydrogen chloride (Cl) | chlorination of a saturated carbon | -34.5 |
| FCC=CC[SiH3] + chlorine (ClCl) ⇌ FC(Cl)C=CC[SiH3] + hydrogen chloride (Cl) | chlorination of a saturated carbon | -31.2 |
| FCC=CC[SiH3] + chlorine (ClCl) ⇌ FCC=CC([SiH3])Cl + hydrogen chloride (Cl) | chlorination of a saturated carbon | -26.9 |
| FCC=CC[SiH3] + 1,3-butadiene (C=CC=C) ⇌ FCC1CC=CCC1C[SiH3] | Diels-Alder reaction with 1,3-butadiene | -38.6 |
| FCC=CC[SiH3] + hydrogen bromide (Br) ⇌ FCC(Br)CC[SiH3] | addition of hydrogen bromide to the C=C bond | -16.8 |
| ONc1ncn[nH]1 + nitric acid (O[N+](=O)[O-]) ⇌ O=[N+]([O-])c1n[nH]c(NO)n1 + water (O) | nitration of the aromatic ring with nitric acid | -22.2 |
| ONc1ncn[nH]1 + chlorine (ClCl) ⇌ ONc1nc(Cl)n[nH]1 + hydrogen chloride (Cl) | chlorination of the aromatic ring | -26.9 |
| FC(F)(F)c1ccc2ccccc2c1 + nitric acid (O[N+](=O)[O-]) ⇌ O=[N+]([O-])c1cc(C(F)(F)F)cc2ccccc12 + water (O) | nitration of the aromatic ring with nitric acid | -25.1 |
| FC(F)(F)c1ccc2ccccc2c1 + nitric acid (O[N+](=O)[O-]) ⇌ O=[N+]([O-])c1cc2ccccc2cc1C(F)(F)F + water (O) | nitration of the aromatic ring with nitric acid | -22.2 |
| FC(F)(F)c1ccc2ccccc2c1 + chlorine (ClCl) ⇌ FC(F)(F)c1ccc2ccccc2c1Cl + hydrogen chloride (Cl) | chlorination of the aromatic ring | -25.1 |
| FC(F)(F)c1ccc2ccccc2c1 + methane (C) ⇌ Cc1ccc2ccccc2c1 + fluoroform (FC(F)F) | exchange of groups with methane | 5.5 |
| O=[N+]([O-])c1nc(F)cc2nccnc12 + 3 hydrogen ([H][H]) ⇌ Nc1nc(F)cc2nccnc12 + 2 water (O) | reduction of the nitro group with hydrogen | -129.1 |
| O=[N+]([O-])c1nc(F)cc2nccnc12 + chlorine (ClCl) ⇌ O=[N+]([O-])c1nc(F)cc2nc(Cl)cnc12 + hydrogen chloride (Cl) | chlorination of the aromatic ring | -29.9 |
| O=[N+]([O-])c1nc(F)cc2nccnc12 + chlorine (ClCl) ⇌ O=[N+]([O-])c1nc(F)c(Cl)c2nccnc12 + hydrogen chloride (Cl) | chlorination of the aromatic ring | -23.7 |
| O=[N+]([O-])c1nc(F)cc2nccnc12 + nitric acid (O[N+](=O)[O-]) ⇌ O=[N+]([O-])c1nc(F)c([N+](=O)[O-])c2nccnc12 + water (O) | nitration of the aromatic ring with nitric acid | -16.2 |
| Clc1nc(C2CC2)co1 + hydrogen ([H][H]) ⇌ CCCc1coc(Cl)n1 | opening of the three-membered ring with hydrogen | -38.2 |
| Clc1nc(C2CC2)co1 + chlorine (ClCl) ⇌ Clc1nc(C2CC2Cl)co1 + hydrogen chloride (Cl) | chlorination of a saturated carbon | -30.7 |
| Clc1nc(C2CC2)co1 + nitric acid (O[N+](=O)[O-]) ⇌ O=[N+]([O-])c1oc(Cl)nc1C1CC1 + water (O) | nitration of the aromatic ring with nitric acid | -26.4 |
| Clc1nc(C2CC2)co1 + chlorine (ClCl) ⇌ Clc1nc(C2(Cl)CC2)co1 + hydrogen chloride (Cl) | chlorination of a saturated carbon | -31.2 |
| NCC1(Oc2nc[nH]n2)CCCCC1 + chlorine (ClCl) ⇌ NC(Cl)C1(Oc2nc[nH]n2)CCCCC1 + hydrogen chloride (Cl) | chlorination of a saturated carbon | -34.0 |
| NCC1(Oc2nc[nH]n2)CCCCC1 + chlorine (ClCl) ⇌ NCC1(Oc2n[nH]c(Cl)n2)CCCCC1 + hydrogen chloride (Cl) | chlorination of the aromatic ring | -23.7 |
| NCC1(Oc2nc[nH]n2)CCCCC1 + chlorine (ClCl) ⇌ NCC1(Oc2nc[nH]n2)CCCCC1Cl + hydrogen chloride (Cl) | chlorination of a saturated carbon | -29.1 |
| NCC1(Oc2nc[nH]n2)CCCCC1 + nitric acid (O[N+](=O)[O-]) ⇌ NCC1(Oc2n[nH]c([N+](=O)[O-])n2)CCCCC1 + water (O) | nitration of the aromatic ring with nitric acid | -22.3 |
| FC(F)(F)c1ccncc1S + methane (C) ⇌ Cc1ccncc1S + fluoroform (FC(F)F) | exchange of groups with methane | 0.8 |
| FC(F)(F)c1ccncc1S + nitric acid (O[N+](=O)[O-]) ⇌ O=[N+]([O-])c1cc(C(F)(F)F)c(S)cn1 + water (O) | nitration of the aromatic ring with nitric acid | -26.9 |
| FC(F)(F)c1ccncc1S + chlorine (ClCl) ⇌ FC(F)(F)c1c(S)cncc1Cl + hydrogen chloride (Cl) | chlorination of the aromatic ring | -23.1 |
| FC(F)(F)c1ccncc1S + chlorine (ClCl) ⇌ FC(F)(F)c1ccnc(Cl)c1S + hydrogen chloride (Cl) | chlorination of the aromatic ring | -29.6 |